Reaction enthalpies from bond strengths, computed (isolated molecules, 298.15 K, bond dissociation enthalpies in kJ/mol, from a machine-learned potential, ±2 kJ/mol):

COC(=O)N1CCOC(C)C1 + hydrogen ([H][H]) → CC1CNCCO1 + methyl formate (COC=O); broken N-C in COC(=O)N1CCOC(C)C1 405.0, H-H in hydrogen ([H][H]) 435.4; formed N-H in CC1CNCCO1 395.8, C-H in methyl formate (COC=O) 415.9; ΔH 840.4 - 811.7 = 28.7 kJ/mol

CCC1CCCC1c1ccccc1 + chloromethane (CCl) → methane (C) + ClCCC1CCCC1c1ccccc1; broken H-C in CCC1CCCC1c1ccccc1 423.8, C-Cl in chloromethane (CCl) 349.7; formed H-C in methane (C) 438.0, C-Cl in ClCCC1CCCC1c1ccccc1 357.3; ΔH 773.5 - 795.3 = -21.8 kJ/mol

N#Cc1cscc1C1CC1 + hydrogen sulfide (S) → mercaptocyclopropane (SC1CC1) + N#Cc1ccsc1; broken C-C in N#Cc1cscc1C1CC1 492.2, S-H in hydrogen sulfide (S) 380.5; formed C-S in mercaptocyclopropane (SC1CC1) 349.3, C-H in N#Cc1ccsc1 490.7; ΔH 872.7 - 840.0 = 32.7 kJ/mol

C=CCN=CCSC + hydrogen peroxide (OO) → CSCC=NCO + vinyl alcohol (C=CO); broken C-C in C=CCN=CCSC 370.5, O-O in hydrogen peroxide (OO) 209.5; formed C-O in CSCC=NCO 355.4, C-O in vinyl alcohol (C=CO) 458.8; ΔH 580.0 - 814.2 = -234.2 kJ/mol